**Bond dissociation enthalpy by substituent (computed, gas phase, 298.15 K, machine-learned potential, ±0.02 eV)**

substituent,molecule,product,bond dissociation enthalpy (eV)
phenyl,O=C(O)CCC(CO)c1ccccc1,O=C(O)CC[CH]c1ccccc1 + [CH2]O,3.270
4-pyridyl,O=C(O)CCC(CO)c1ccncc1,O=C(O)CC[CH]c1ccncc1 + [CH2]O,3.318
cyano,N#CC(CO)CCC(=O)O,N#C[CH]CCC(=O)O + [CH2]O,3.526
phenoxy,O=C(O)CCC(CO)Oc1ccccc1,O=C(O)CC[CH]Oc1ccccc1 + [CH2]O,3.688
methyl,CC(CO)CCC(=O)O,C[CH]CCC(=O)O + [CH2]O,3.760
propargyl,C#CCC(CO)CCC(=O)O,C#CC[CH]CCC(=O)O + [CH2]O,3.824
H,O=C(O)CCCCO,[CH2]CCC(=O)O + [CH2]O,3.834